## Bond dissociation enthalpies, calculated (gas phase, 298.15 K, some bonds left out, ±0.02 eV)

### CC(C)(C)c1nc(C2CC2)cs1

bond,radicals formed,bond dissociation enthalpy (eV)
C-H,CC(C)(C)c1nc(C2CC2)[c]s1 + [H],5.132
C-C,CC(C)(C)c1n[c]cs1 + [CH]1CC1,5.036
C-H,CC(C)(C)c1nc(C2[CH]C2)cs1 + [H],4.716
C-H,[CH2]C(C)(C)c1nc(C2CC2)cs1 + [H],4.415
C-C,C[C](C)C + [c]1nc(C2CC2)cs1,4.381
C-H,CC(C)(C)c1nc([C]2CC2)cs1 + [H],4.342
C-C,[CH3] + C[C](C)c1nc(C2CC2)cs1,3.155

### c1ncc2[nH]ncc2n1

bond,radicals formed,bond dissociation enthalpy (eV)
C-H,[c]1n[nH]c2cncnc12 + [H],5.135
C-H,[c]1ncc2[nH]ncc2n1 + [H],4.761
C-H,[c]1ncnc2cn[nH]c12 + [H],4.560
N-H,C1=N[N]c2cncnc21 + [H],4.441

### OB(OC(F)(F)F)c1cnoc1

bond,radicals formed,bond dissociation enthalpy (eV)
B-O,[OH] + FC(F)(F)O[B]c1cnoc1,6.370
B-O,O[B]c1cnoc1 + [O]C(F)(F)F,6.248
C-F,OB(O[C](F)F)c1cnoc1 + [F],5.625
C-B,O[B]OC(F)(F)F + [c]1cnoc1,5.523
C-H,OB(OC(F)(F)F)c1[c]noc1 + [H],5.085
C-H,OB(OC(F)(F)F)c1[c]onc1 + [H],5.066
O-H,[O]B(OC(F)(F)F)c1cnoc1 + [H],4.960
C-O,[O]B(O)c1cnoc1 + F[C](F)F,4.618

### O=C1OCC(CCO)C1F

bond,radicals formed,bond dissociation enthalpy (eV)
O-H,[O]CCC1COC(=O)C1F + [H],4.588
C-F,O=C1[CH]C(CCO)CO1 + [F],4.545
C-H,O=C1OCC([CH]CO)C1F + [H],4.356
C-H,O=C1O[CH]C(CCO)C1F + [H],4.254
C-H,O=C1OC[C](CCO)C1F + [H],4.214
C-H,O=C1OCC(C[CH]O)C1F + [H],4.136
C-O,[CH2]CC1COC(=O)C1F + [OH],4.129
C-H,O=C1OCC(CCO)[C]1F + [H],4.066
C-C,O=C1OC[CH]C1F + [CH2]CO,3.945
C-C,[CH2]C1COC(=O)C1F + [CH2]O,3.810

### CNc1cnc2nc(OCO)ncc2n1

bond,radicals formed,bond dissociation enthalpy (eV)
O-H,CNc1cnc2nc(OC[O])ncc2n1 + [H],4.693
C-O,CNc1cnc2n[c]ncc2n1 + [O]CO,4.690
C-H,CNc1cnc2nc(OCO)n[c]c2n1 + [H],4.653
C-N,C[NH] + OCOc1ncc2n[c]cnc2n1,4.532
C-H,CNc1[c]nc2nc(OCO)ncc2n1 + [H],4.508
C-O,[CH2]Oc1ncc2nc(NC)cnc2n1 + [OH],4.383
C-H,CNc1cnc2nc(O[CH]O)ncc2n1 + [H],4.225
C-H,[CH2]Nc1cnc2nc(OCO)ncc2n1 + [H],4.066
N-H,C[N]c1cnc2nc(OCO)ncc2n1 + [H],4.038
C-O,CNc1cnc2nc([O])ncc2n1 + [CH2]O,3.541
C-N,[CH3] + [NH]c1cnc2nc(OCO)ncc2n1,3.387

### C=Cc1cccc(NCC=O)c1

bond,radicals formed,bond dissociation enthalpy (eV)
C-C,[CH]=C + O=CCNc1c[c]ccc1,5.020
C-H,C=Cc1[c]ccc(NCC=O)c1 + [H],4.916
C-H,C=Cc1cc[c]c(NCC=O)c1 + [H],4.907
C-H,C=Cc1c[c]cc(NCC=O)c1 + [H],4.877
C-H,C=Cc1[c]c(NCC=O)ccc1 + [H],4.868
C-H,[CH]=Cc1cccc(NCC=O)c1 + [H],4.799
C-H,C=[C]c1cccc(NCC=O)c1 + [H],4.479
C-N,C=Cc1c[c]ccc1 + [NH]CC=O,4.396
C-H,C=Cc1cccc(NC[C]=O)c1 + [H],3.960
N-H,C=Cc1cccc([N]CC=O)c1 + [H],3.944
C-C,[CH2]Nc1cccc(C=C)c1 + [CH]=O,3.263
C-H,C=Cc1cccc(N[CH]C=O)c1 + [H],3.216
C-N,C=Cc1cccc([NH])c1 + [CH2]C=O,2.896

### COC1(Cl)CCC1C#Cc1nnc(S(=O)(=O)c2nnc[nH]2)o1

bond,radicals formed,bond dissociation enthalpy (eV)
C-C,[C]#CC1CCC1(Cl)OC + O=S(=O)(c1nnc[nH]1)c1nn[c]o1,6.416
C-C,COC1(Cl)[CH]CC1 + [C]#Cc1nnc(S(=O)(=O)c2nnc[nH]2)o1,5.621
C-H,COC1(Cl)CCC1C#Cc1nnc(S(=O)(=O)c2nn[c][nH]2)o1 + [H],5.199
N-H,COC1(Cl)CCC1C#Cc1nnc(S(=O)(=O)C2=NN=C[N]2)o1 + [H],4.719
C-H,COC1(Cl)C[CH]C1C#Cc1nnc(S(=O)(=O)c2nnc[nH]2)o1 + [H],4.465
C-H,COC1(Cl)[CH]CC1C#Cc1nnc(S(=O)(=O)c2nnc[nH]2)o1 + [H],4.408
C-H,[CH2]OC1(Cl)CCC1C#Cc1nnc(S(=O)(=O)c2nnc[nH]2)o1 + [H],4.278
C-O,C[O] + O=S(=O)(c1nnc[nH]1)c1nnc(C#CC2CC[C]2Cl)o1,3.922
C-H,COC1(Cl)CC[C]1C#Cc1nnc(S(=O)(=O)c2nnc[nH]2)o1 + [H],3.805
C-Cl,CO[C]1CCC1C#Cc1nnc(S(=O)(=O)c2nnc[nH]2)o1 + [Cl],3.680
C-S,COC1(Cl)CCC1C#Cc1nnc([S](=O)=O)o1 + [c]1nnc[nH]1,3.663
C-S,COC1(Cl)CCC1C#Cc1nn[c]o1 + O=[S](=O)c1nnc[nH]1,3.480

### Fc1ccnc(Cl)c1

bond,radicals formed,bond dissociation enthalpy (eV)
C-F,[F] + Clc1c[c]ccn1,5.466
C-H,Fc1[c]c(Cl)ncc1 + [H],5.074
C-H,Fc1[c]cnc(Cl)c1 + [H],5.063
C-H,Fc1c[c]nc(Cl)c1 + [H],4.715
C-Cl,Fc1c[c]ncc1 + [Cl],4.015